**Enthalpies of isomers of C17H23FN2O4, computed (gas phase, 298.15 K, from a machine-learned potential, ±0.015 eV)**

| isomer | relative enthalpy (eV) |
| --- | --- |
| COC(=O)[C@@H]1[C@@H](CCO)[C@@H](/C=N\[C@H]2Cc3cnoc3C2)CC[C@H]1F | 0.208 |
| COC(=O)[C@@H]1[C@H](CCO)[C@@H](/C=N/[C@@H]2Cc3cnoc3C2)CC[C@@H]1F | 0.000 |
| COC(=O)[C@@H]1[C@@H](CCO)[C@@H](/C=N/[C@H]2Cc3cnoc3C2)CC[C@H]1F | 0.075 |